Bond lengths and angles, calculated (isolated molecules, atoms numbered as in the SMILES, hydrogens last):

C#CC[C@H](C(=C)C)C(=O)O

{"bond": "C1#C2", "length_angstrom": 1.205}
{"bond": "C2-C3", "length_angstrom": 1.459}
{"bond": "C3-C4", "length_angstrom": 1.535}
{"bond": "C4-C5", "length_angstrom": 1.517}
{"bond": "C5=C6", "length_angstrom": 1.333}
{"bond": "C5-C7", "length_angstrom": 1.500}
{"bond": "C4-C8", "length_angstrom": 1.513}
{"bond": "C8=O9", "length_angstrom": 1.204}
{"bond": "C8-O10", "length_angstrom": 1.346}

{"angle": "C1-C2-C3", "value_degrees": 178.7}
{"angle": "C2-C3-C4", "value_degrees": 111.9}
{"angle": "C3-C4-C5", "value_degrees": 113.0}
{"angle": "C3-C4-C8", "value_degrees": 108.9}
{"angle": "C5-C4-C8", "value_degrees": 108.5}
{"angle": "C4-C5-C6", "value_degrees": 120.1}
{"angle": "C4-C5-C7", "value_degrees": 117.2}
{"angle": "C6-C5-C7", "value_degrees": 122.7}
{"angle": "C4-C8-O9", "value_degrees": 125.3}
{"angle": "C4-C8-O10", "value_degrees": 111.9}
{"angle": "O9-C8-O10", "value_degrees": 122.8}

CC(=O)O/C(=C\S)C1CC1

{"bond": "C1-C2", "length_angstrom": 1.498}
{"bond": "C2=O3", "length_angstrom": 1.198}
{"bond": "C2-O4", "length_angstrom": 1.363}
{"bond": "O4-C5", "length_angstrom": 1.402}
{"bond": "C5=C6", "length_angstrom": 1.333}
{"bond": "C6-S7", "length_angstrom": 1.746}
{"bond": "C5-C8", "length_angstrom": 1.474}
{"bond": "C8-C9", "length_angstrom": 1.500}
{"bond": "C9-C10", "length_angstrom": 1.501}
{"bond": "C10-C8", "length_angstrom": 1.510}

{"angle": "C1-C2-O3", "value_degrees": 126.1}
{"angle": "C1-C2-O4", "value_degrees": 110.2}
{"angle": "O3-C2-O4", "value_degrees": 123.7}
{"angle": "C2-O4-C5", "value_degrees": 116.5}
{"angle": "O4-C5-C6", "value_degrees": 119.2}
{"angle": "O4-C5-C8", "value_degrees": 114.5}
{"angle": "C6-C5-C8", "value_degrees": 126.1}
{"angle": "C5-C6-S7", "value_degrees": 127.4}
{"angle": "C5-C8-C9", "value_degrees": 120.7}
{"angle": "C5-C8-C10", "value_degrees": 120.3}
{"angle": "C9-C8-C10", "value_degrees": 59.8}
{"angle": "C8-C9-C10", "value_degrees": 60.4}
{"angle": "C9-C10-C8", "value_degrees": 59.8}

COCc1ccc(-c2ccccc2)[nH]1

{"bond": "C1-O2", "length_angstrom": 1.414}
{"bond": "O2-C3", "length_angstrom": 1.418}
{"bond": "C3-C4", "length_angstrom": 1.490}
{"bond": "C4:C5", "length_angstrom": 1.375}
{"bond": "C5:C6", "length_angstrom": 1.420}
{"bond": "C6:C7", "length_angstrom": 1.380}
{"bond": "C7-C8", "length_angstrom": 1.460}
{"bond": "C8:C9", "length_angstrom": 1.399}
{"bond": "C9:C10", "length_angstrom": 1.387}
{"bond": "C10:C11", "length_angstrom": 1.392}
{"bond": "C11:C12", "length_angstrom": 1.390}
{"bond": "C12:C13", "length_angstrom": 1.390}
{"bond": "C7:N14", "length_angstrom": 1.374}
{"bond": "N14:C4", "length_angstrom": 1.369}
{"bond": "C13:C8", "length_angstrom": 1.398}

{"angle": "C1-O2-C3", "value_degrees": 112.1}
{"angle": "O2-C3-C4", "value_degrees": 112.3}
{"angle": "C3-C4-C5", "value_degrees": 132.1}
{"angle": "C3-C4-N14", "value_degrees": 120.4}
{"angle": "C5-C4-N14", "value_degrees": 107.5}
{"angle": "C4-C5-C6", "value_degrees": 107.5}
{"angle": "C5-C6-C7", "value_degrees": 107.7}
{"angle": "C6-C7-C8", "value_degrees": 130.9}
{"angle": "C6-C7-N14", "value_degrees": 107.0}
{"angle": "C8-C7-N14", "value_degrees": 122.2}
{"angle": "C7-C8-C9", "value_degrees": 120.1}
{"angle": "C7-C8-C13", "value_degrees": 121.5}
{"angle": "C9-C8-C13", "value_degrees": 118.5}
{"angle": "C8-C9-C10", "value_degrees": 120.7}